## Geometry, calculated (gas phase, Å, at the energy minimum)

37
C11H14BrN5O4S2
C -0.328 -3.079 5.126
H 4.987 2.902 -5.140
C -2.115 -1.044 2.303
H -1.769 -3.112 2.543
S -2.307 0.206 -0.568
N 3.569 2.269 -3.643
N -0.970 -0.184 -2.945
O -3.290 -0.809 2.054
C 4.082 2.366 -4.913
Br 0.952 -1.176 -0.693
O 2.327 1.205 -5.145
H -2.548 -2.352 3.904
H -3.248 1.469 2.098
C 1.468 1.389 -1.669
H 0.817 0.496 -3.397
C 0.312 0.660 -0.973
C -0.398 -2.242 3.881
O 0.574 -1.647 3.460
H 0.785 1.217 1.077
H -0.128 2.390 0.149
H 0.700 -3.160 5.463
S -2.165 2.178 1.752
H -0.986 -1.161 -2.678
H -1.775 -0.003 -3.529
N -1.104 -0.321 1.790
N 3.412 1.768 -5.852
N 1.554 1.090 -3.013
H -0.935 -2.612 5.903
O 2.194 2.142 -1.075
C 2.513 1.554 -3.867
H -0.163 -0.548 2.088
C -0.999 0.653 -1.767
C -1.743 -2.224 3.183
H -0.748 -4.068 4.942
C -1.347 0.782 0.897
C -0.017 1.323 0.350
H -1.162 1.682 -2.098

Structure: CC(=O)CC(=O)N[C@@]1(S)C[C@](Br)(C(=O)Nc2ncno2)[C@@H](N)S1

37
C11H14BrN5O4S2
H 2.623 -1.473 1.588
H -2.837 -0.478 1.199
Br 1.412 -3.218 -1.271
C -0.611 -1.313 -0.549
H 1.562 -0.324 -1.527
C 2.154 -2.482 3.298
H -2.346 1.527 -0.469
N 1.909 -2.063 2.022
O 1.270 -3.222 3.956
S 0.789 0.829 0.407
O -3.095 3.266 -0.971
C -0.871 0.099 0.027
C -2.688 4.711 -2.817
H 3.500 0.285 -0.123
C -2.671 3.392 -2.101
N 3.037 -0.607 -0.005
N 1.852 -3.466 5.222
H -1.346 -2.022 -0.176
C -2.116 2.215 -2.884
H -3.185 5.461 -2.211
S -1.703 0.088 1.641
H -3.187 4.606 -3.780
N -1.658 0.906 -0.880
H -1.551 2.548 -3.750
C 0.780 -2.319 1.287
H -2.981 1.654 -3.251
O -0.222 0.787 -2.645
C -1.225 1.244 -2.124
N 3.241 -2.204 3.958
H -1.661 5.017 -3.022
H 3.677 -2.846 5.971
C 1.657 -0.514 -0.457
C 0.792 -1.733 -0.143
C 2.990 -2.843 5.142
H 3.523 -1.273 -0.597
O -0.156 -2.976 1.666
H -0.656 -1.255 -1.633

Structure: CC(=O)CC(=O)N[C@@]1(S)C[C@](Br)(C(=O)Nc2ncno2)[C@H](N)S1

35
C13H16N4O2
O -1.373 3.470 -1.554
C 1.540 -4.298 1.735
C 0.206 -1.086 0.558
H 2.149 1.599 -3.702
H 1.298 -0.730 -3.609
H 3.030 0.651 -2.498
H 0.897 -5.046 2.202
C -1.188 0.609 1.650
C 0.056 -2.523 2.794
C 1.019 -0.006 -2.848
H -2.746 4.957 0.973
C -2.775 4.733 -0.091
C -0.418 0.940 -0.631
H -1.729 0.925 2.532
H -2.445 5.597 -0.658
H 0.037 0.394 -3.106
C 0.239 -0.270 -0.613
C -0.519 -0.629 1.680
N 0.863 -2.274 0.568
H 0.009 -3.134 3.689
H -0.404 1.582 -1.493
C -1.904 3.557 -0.464
H -2.289 2.815 1.378
H 2.389 -4.168 2.411
H 1.807 1.820 -1.987
H -3.805 4.511 -0.371
C 0.793 -2.982 1.666
N -0.586 -1.384 2.817
N 2.028 -4.817 0.473
O 0.929 -0.779 -1.651
H 2.526 -4.078 -0.009
C -1.132 1.376 0.510
C 2.064 1.085 -2.746
N -1.805 2.609 0.522
H 1.240 -5.025 -0.127

Structure: CCOc1cc(NC(C)=O)cc2ncc(CN)nc12

24
C11H8F3NO
C 0.351 0.556 3.519
C -0.258 0.297 -2.425
H 0.415 2.055 -1.398
H -0.450 -2.806 -1.059
C -0.497 -1.072 -2.321
C 0.462 0.327 -0.122
O 0.580 -0.197 4.447
C 1.350 2.107 1.654
H 0.407 -1.552 0.907
H -1.049 1.723 2.544
C 0.221 0.994 -1.328
N -0.841 1.198 3.372
C 1.377 0.833 2.463
C 0.960 1.038 1.030
H -0.440 0.806 -3.359
C 0.217 -1.044 -0.029
H 1.566 3.158 1.680
H -1.582 0.959 4.003
F -0.708 -3.101 -3.493
C -0.263 -1.744 -1.127
F -0.667 -1.288 -4.657
H 2.322 0.349 2.686
C -1.065 -1.814 -3.495
F -2.406 -1.781 -3.492

Structure: NC(=O)[C@@H]1C=C1c1ccc(C(F)(F)F)cc1

17
C5H9NO2
H -2.654 -1.229 0.186
H 2.682 0.949 -1.227
O 0.724 1.261 0.235
N -0.844 -0.337 -0.474
C 0.487 -0.130 0.033
H -0.879 -1.001 -1.227
H 0.435 1.697 -0.574
H 1.351 -1.808 -1.092
H 3.203 -0.598 -2.100
H -3.009 0.064 2.132
H 0.591 -0.561 1.034
C -2.140 0.267 1.526
H -0.635 1.458 1.434
C 1.492 -0.751 -0.894
C -1.923 -0.474 0.432
C 2.511 -0.095 -1.442
O -1.393 1.288 2.015

Structure: C=C[C@@H](O)N/C=C\O

19
C5H11NOS
N -0.699 0.749 -0.428
C -0.447 -0.462 0.349
H 2.002 -2.787 -0.575
H 0.284 2.501 -1.005
S 1.595 -2.415 1.825
H -1.812 1.746 1.084
H 0.633 1.993 0.662
C -1.896 1.429 0.035
O 0.301 -1.304 -1.763
H -0.044 -0.254 1.345
C 1.419 -2.168 0.092
H -1.399 -0.984 0.473
H -0.267 -0.527 -1.903
H -2.068 2.313 -0.576
H 2.865 -2.005 1.936
H -2.755 0.769 -0.060
C 0.492 -1.351 -0.422
C 0.453 1.640 -0.362
H 1.343 1.117 -0.707

Structure: CN(C)C/C(O)=C\S